Computed effects of one substituent (gas phase, 298.15 K, ±0.6 kcal/mol):

**Hydrogenation of the C=O bond with [H][H]**

| substituent | molecule | product | reaction enthalpy (kcal/mol) |
| --- | --- | --- | --- |
| ethynyl | C#CC(O)C(=O)C[N+](=O)[O-] | C#CC(O)C(O)C[N+](=O)[O-] | -22.9 |
| cyanomethyl | N#CCC(O)C(=O)C[N+](=O)[O-] | N#CCC(O)C(O)C[N+](=O)[O-] | -22.6 |
| cyclobutyl | O=C(C[N+](=O)[O-])C(O)C1CCC1 | O=[N+]([O-])CC(O)C(O)C1CCC1 | -20.4 |
| isopropenyl | C=C(C)C(O)C(=O)C[N+](=O)[O-] | C=C(C)C(O)C(O)C[N+](=O)[O-] | -20.4 |
| H | O=C(CO)C[N+](=O)[O-] | O=[N+]([O-])CC(O)CO | -20.3 |
| 4-methoxyphenyl | COc1ccc(C(O)C(=O)C[N+](=O)[O-])cc1 | COc1ccc(C(O)C(O)C[N+](=O)[O-])cc1 | -19.7 |
| 2-hydroxyethyl | O=C(C[N+](=O)[O-])C(O)CCO | O=[N+]([O-])CC(O)C(O)CCO | -19.0 |

**Hydrolysis of the C(=O)-O bond with O**

| substituent | molecule | product | reaction enthalpy (kcal/mol) |
| --- | --- | --- | --- |
| methylsulfonyl | CS(=O)(=O)COC(=O)C(N)[N+](=O)[O-] | CS(=O)(=O)CO + NC(C(=O)O)[N+](=O)[O-] | -1.5 |
| nitro | NC(C(=O)OC[N+](=O)[O-])[N+](=O)[O-] | NC(C(=O)O)[N+](=O)[O-] + O=[N+]([O-])CO | -1.0 |
| fluoro | NC(C(=O)OCF)[N+](=O)[O-] | NC(C(=O)O)[N+](=O)[O-] + OCF | -0.9 |
| chloro | NC(C(=O)OCCl)[N+](=O)[O-] | NC(C(=O)O)[N+](=O)[O-] + OCCl | 0.2 |
| bromo | NC(C(=O)OCBr)[N+](=O)[O-] | NC(C(=O)O)[N+](=O)[O-] + OCBr | 0.6 |
| carboxy | NC(C(=O)OCC(=O)O)[N+](=O)[O-] | NC(C(=O)O)[N+](=O)[O-] + O=C(O)CO | 0.7 |
| trifluoromethyl | NC(C(=O)OCC(F)(F)F)[N+](=O)[O-] | NC(C(=O)O)[N+](=O)[O-] + OCC(F)(F)F | 1.0 |
| formyl | NC(C(=O)OCC=O)[N+](=O)[O-] | NC(C(=O)O)[N+](=O)[O-] + O=CCO | 1.2 |
| acetyl | CC(=O)COC(=O)C(N)[N+](=O)[O-] | CC(=O)CO + NC(C(=O)O)[N+](=O)[O-] | 1.3 |
| cyano | N#CCOC(=O)C(N)[N+](=O)[O-] | N#CCO + NC(C(=O)O)[N+](=O)[O-] | 1.9 |
| methoxy | COCOC(=O)C(N)[N+](=O)[O-] | COCO + NC(C(=O)O)[N+](=O)[O-] | 2.6 |
| methylthio | CSCOC(=O)C(N)[N+](=O)[O-] | CSCO + NC(C(=O)O)[N+](=O)[O-] | 3.0 |
| hydroxy | NC(C(=O)OCO)[N+](=O)[O-] | NC(C(=O)O)[N+](=O)[O-] + OCO | 3.1 |
| mercapto | NC(C(=O)OCS)[N+](=O)[O-] | NC(C(=O)O)[N+](=O)[O-] + OCS | 3.4 |
| acetamido | CC(=O)NCOC(=O)C(N)[N+](=O)[O-] | CC(=O)NCO + NC(C(=O)O)[N+](=O)[O-] | 3.6 |
| ethynyl | C#CCOC(=O)C(N)[N+](=O)[O-] | C#CCO + NC(C(=O)O)[N+](=O)[O-] | 3.8 |
| aminomethyl | NCCOC(=O)C(N)[N+](=O)[O-] | NC(C(=O)O)[N+](=O)[O-] + NCCO | 3.9 |
| carbamoyl | NC(=O)COC(=O)C(N)[N+](=O)[O-] | NC(=O)CO + NC(C(=O)O)[N+](=O)[O-] | 4.4 |
| vinyl | C=CCOC(=O)C(N)[N+](=O)[O-] | C=CCO + NC(C(=O)O)[N+](=O)[O-] | 5.3 |
| amino | NCOC(=O)C(N)[N+](=O)[O-] | NC(C(=O)O)[N+](=O)[O-] + NCO | 5.6 |
| phenyl | NC(C(=O)OCc1ccccc1)[N+](=O)[O-] | NC(C(=O)O)[N+](=O)[O-] + OCc1ccccc1 | 5.6 |
| hydroxymethyl | NC(C(=O)OCCO)[N+](=O)[O-] | NC(C(=O)O)[N+](=O)[O-] + OCCO | 5.6 |
| benzyl | NC(C(=O)OCCc1ccccc1)[N+](=O)[O-] | NC(C(=O)O)[N+](=O)[O-] + OCCc1ccccc1 | 5.6 |
| cyclopropyl | NC(C(=O)OCC1CC1)[N+](=O)[O-] | NC(C(=O)O)[N+](=O)[O-] + OCC1CC1 | 5.8 |
| H | COC(=O)C(N)[N+](=O)[O-] | CO + NC(C(=O)O)[N+](=O)[O-] | 6.1 |
| methyl | CCOC(=O)C(N)[N+](=O)[O-] | CCO + NC(C(=O)O)[N+](=O)[O-] | 6.3 |
| tert-butyl | CC(C)(C)COC(=O)C(N)[N+](=O)[O-] | CC(C)(C)CO + NC(C(=O)O)[N+](=O)[O-] | 6.8 |
| ethyl | CCCOC(=O)C(N)[N+](=O)[O-] | CCCO + NC(C(=O)O)[N+](=O)[O-] | 6.8 |
| isopropyl | CC(C)COC(=O)C(N)[N+](=O)[O-] | CC(C)CO + NC(C(=O)O)[N+](=O)[O-] | 7.0 |
| dimethylamino | CN(C)COC(=O)C(N)[N+](=O)[O-] | CN(C)CO + NC(C(=O)O)[N+](=O)[O-] | 7.0 |

**Loss of water**

| substituent | molecule | product | reaction enthalpy (kcal/mol) |
| --- | --- | --- | --- |
| carbamoyl | Cc1ccc(C(N)(O)CC(N)=O)cc1 | Cc1ccc(C(N)=CC(N)=O)cc1 + O | 4.2 |
| isopropyl | Cc1ccc(C(N)(O)CC(C)C)cc1 | Cc1ccc(C(N)=CC(C)C)cc1 + O | 8.6 |
| 4-aminophenyl | Cc1ccc(C(N)(O)Cc2ccc(N)cc2)cc1 | Cc1ccc(C(N)=Cc2ccc(N)cc2)cc1 + O | 8.9 |
| ethyl | CCCC(N)(O)c1ccc(C)cc1 | CCC=C(N)c1ccc(C)cc1 + O | 10.2 |
| cyclobutyl | Cc1ccc(C(N)(O)CC2CCC2)cc1 | Cc1ccc(C(N)=CC2CCC2)cc1 + O | 10.4 |
| H | Cc1ccc(C(C)(N)O)cc1 | C=C(N)c1ccc(C)cc1 + O | 11.2 |